Tautomeric equilibria, computed (isolated molecules, 298.15 K, ±0.5 kcal/mol)

tautomer A: tautomer B | ΔH (A to B) (kcal/mol) | ΔG (A to B) (kcal/mol) | B at equilibrium (%)
CCCC(=O)NCc1ccccc1: CCC=C(O)NCc1ccccc1 | 25.8 | 25.4 | <1
CCCC(=O)NCc1ccccc1: CCCC(O)=NCc1ccccc1 | 14.3 | 14.6 | <1
CCCNC(=O)CC#N: CCCNC(O)=CC#N | 15.2 | 15.7 | <1
CCCNC(=O)CC#N: CCCN=C(O)CC#N | 16.0 | 16.4 | <1